Conformers, calculated (gas phase, atoms numbered as in the SMILES, hydrogens last, machine-learned potential, ±0.004 eV):

C#C[C@@H]1CCC[C@H](OC(C)=O)N1:

conformer: shape | energy above the lowest (eV)
1: C6-C7-O8-C9 173°; C7-O8-C9-C10 177°; C2 on C3 axial; O8 on C7 axial | 0.000
2: C6-C7-O8-C9 83°; C7-O8-C9-C10 179°; C2 on C3 axial; O8 on C7 axial | 0.127
3: C6-C7-O8-C9 82°; C7-O8-C9-C10 180°; C2 on C3 equatorial; O8 on C7 equatorial | 0.205
4: C6-C7-O8-C9 -70°; C7-O8-C9-C10 180°; C2 on C3 equatorial; O8 on C7 equatorial; hydrogen bond N12-H···O11 2.19 Å | 0.262

O=C(O)c1ccn(C(F)F)n1:

1: O1-C2-O3-H12 0°; O1-C2-C4-C5 0°; C6-N7-C8-F9 59° | 0.000
2: O1-C2-O3-H12 180°; O1-C2-C4-C5 1°; C6-N7-C8-F9 59°; hydrogen bond O3-H···N11 2.13 Å | 0.002
3: O1-C2-O3-H12 -180°; O1-C2-C4-C5 -1°; C6-N7-C8-F9 -48°; hydrogen bond O3-H···N11 2.13 Å | 0.002
4: O1-C2-O3-H12 0°; O1-C2-C4-C5 180°; C6-N7-C8-F9 58° | 0.035